**Vibrations of CO/C(C[S@@](C)=O)=N\Cc1ccc(N)cc1, C11H16N2O2S (calculated, isolated molecules, harmonic)**

Vibrational wavenumbers, cm⁻¹: 27, 33, 38, 58, 98, 114, 159, 174, 196, 218, 225, 248, 272, 281, 311, 333, 360, 370, 404, 416, 420, 466, 495, 548, 606, 645, 652, 659, 692, 732, 747, 797, 807, 831, 840, 861, 874, 952, 953, 971, 982, 993, 1035, 1044, 1093, 1098, 1115, 1143, 1162, 1188, 1197, 1217, 1235, 1244, 1257, 1302, 1319, 1338, 1343, 1355, 1359, 1439, 1447, 1470, 1472, 1487, 1508, 1510, 1534, 1558, 1634, 1657, 1674, 1708, 3037, 3044, 3048, 3082, 3101, 3132, 3148, 3151, 3161, 3165, 3165, 3170, 3182, 3194, 3565, 3666
Zero-point energy: 688 kJ/mol
Entropy at 298.15 K (vibrations below 60 cm^-1 counted as 60): 544.6 J/(mol K)
Rotational constants (GHz): 0.741, 0.304, 0.271